Computed bond dissociation enthalpy by substituent (isolated molecules, 298.15 K, ±0.4 kcal/mol)

substituent	molecule	product	bond dissociation enthalpy (kcal/mol)
H	CCCCC(C)=O	[CH2]C + [CH2]CC(C)=O	88.6
fluoromethyl	CC(=O)CCCCCF	[CH2]CC(C)=O + [CH2]CCF	89.5
acetamido	CC(=O)CCCCNC(C)=O	[CH2]CC(C)=O + [CH2]CNC(C)=O	91.5
methoxymethyl	COCCCCCC(C)=O	[CH2]CCOC + [CH2]CC(C)=O	88.9
tert-butyl	CC(=O)CCCCC(C)(C)C	[CH2]CC(C)=O + [CH2]CC(C)(C)C	88.5
trimethylsilyl	CC(=O)CCCC[Si](C)(C)C	[CH2]CC(C)=O + [CH2]C[Si](C)(C)C	86.5
propargyl	C#CCCCCCC(C)=O	C#CCC[CH2] + [CH2]CC(C)=O	89.5
2-oxopropyl	CC(=O)CCCCCC(C)=O	[CH2]CC(C)=O + [CH2]CCC(C)=O	90.1